# Calculated isomers (gas phase, 298.15 K)

## C5H8O2S2 (±0.8 kJ/mol)

| isomer | relative enthalpy (kJ/mol) |
| --- | --- |
| CS[C@H]1C[C@@H](S)C(=O)O1 | 4 |
| CS[C@H]1C[C@H](S)C(=O)O1 | 0 |

## C13H13ClF3N (±1.2 kJ/mol)

| isomer | relative enthalpy (kJ/mol) |
| --- | --- |
| C=C[C@H](N/C=C\CCl)c1ccc(C(F)(F)F)cc1 | 3 |
| C=C[C@H](N/C=C/CCl)c1ccc(C(F)(F)F)cc1 | 0 |

## C5H10BrN3O (±1.9 kJ/mol)

| isomer | relative enthalpy (kJ/mol) |
| --- | --- |
| ON[C@]12CN[C@H]1NC[C@@H]2Br | 217 |
| NC(=O)N1CCN(Br)CC1 | 0 |

## C6H10F3O4P (±1 kJ/mol)

| isomer | relative enthalpy (kJ/mol) |
| --- | --- |
| COP(=O)(OC)O/C=C/CC(F)(F)F | 3 |
| COP(=O)(OC)O/C=C\CC(F)(F)F | 0 |

## C8H16ClNO2 (±0.9 kJ/mol)

| isomer | relative enthalpy (kJ/mol) |
| --- | --- |
| CCO[C@H]1[C@H](Cl)CCCN1CO | 0 |
| CCO[C@H]1[C@@H](Cl)CCCN1CO | 9 |

## C11H13F2N3O3 (±1.2 kJ/mol)

| isomer | relative enthalpy (kJ/mol) |
| --- | --- |
| COC(=O)CN(c1cccc(N)c1/C=N\O)C(F)F | 8 |
| COC(=O)CN(c1cccc(N)c1/C=N/O)C(F)F | 0 |

## C9H17N (±0.8 kJ/mol)

| isomer | relative enthalpy (kJ/mol) |
| --- | --- |
| CC(C)/C=C/[C@H]1C[C@@H]1CN | 0 |
| CC(C)/C=C/[C@H]1C[C@H]1CN | 2 |
| CC(C)/C=C\[C@H]1C[C@H]1CN | 7 |
| CC(C)/C=C\[C@H]1C[C@@H]1CN | 4 |

## C6H11NO (±1.5 kJ/mol)

| isomer | relative enthalpy (kJ/mol) |
| --- | --- |
| C=C(N)CO/C=C/C | 122 |
| C=COCC(=C)CN | 155 |
| CC(C)(C#N)CCO | 13 |
| COCC(C)(C)C#N | 51 |
| C=C(/C=C/CN)OC | 136 |
| CC(C)(CO)CC#N | 0 |
| COC(C)(C)CC#N | 38 |
| CO[C@H](C)CCC#N | 45 |